## Proton affinities (calculated, gas phase, 298.15 K, machine-learned potential, ±2 kJ/mol)

### CC(=O)Nc1ccc(O)nn1

ion formed,atom,proton affinity (kJ/mol)
CC(=O)Nc1ccc(O)[nH+]n1,N,916.3
CC(=[OH+])Nc1ccc(O)nn1,O,914.8
CC(=O)Nc1ccc([OH2+])nn1,O,720.0

### CC(=O)Nc1ccc(S(C)(=O)=O)nn1

ion formed,atom,proton affinity (kJ/mol)
CC(=O)Nc1ccc(S(C)(=O)=O)n[nH+]1,N,914.4
CC(=O)Nc1ccc(S(C)(=O)=O)[nH+]n1,N,902.7
CC(=[OH+])Nc1ccc(S(C)(=O)=O)nn1,O,881.8
CC(=O)Nc1ccc(S(C)(=O)=[OH+])nn1,O,836.0

### CC(=O)Nc1ccc([N+](=O)[O-])nn1

ion formed,atom,proton affinity (kJ/mol)
CC(=O)Nc1ccc([N+](=O)[O-])[nH+]n1,N,877.3
CC(=[OH+])Nc1ccc([N+](=O)[O-])nn1,O,864.6